Electron affinities of radicals, computed (isolated molecules, 298.15 K, ±2 kJ/mol)

| radical | anion | electron affinity (kJ/mol) |
| --- | --- | --- |
| C=CCNC=CC[NH] | C=CCNC=CC[NH-] | 123.0 |
| Cc1cc(C[NH])[nH]n1 | Cc1cc(C[NH-])[nH]n1 | 135.1 |
| C=CC[N]C=CCN | C=CC[N-]C=CCN | 143.4 |
| N[C](Cl)C(=O)OCO | N[C-](Cl)C(=O)OCO | 162.4 |
| C=C(C)C(=C)C=CC[O] | C=C(C)C(=C)C=CC[O-] | 204.7 |
| C#C[CH]C(=O)N(C)CO | C#C[CH-]C(=O)N(C)CO | 217.3 |
| [CH2]S(=O)CC(=O)C(C)=O | [CH2-]S(=O)CC(=O)C(C)=O | 227.3 |
| [O]c1nc[nH]n1 | [O-]c1nc[nH]n1 | 230.1 |
| O=C([CH]CO)C=CCF | O=C(C=CCF)[CH-]CO | 241.9 |
| [O]CCC(=O)C=CCF | O=C(C=CCF)CC[O-] | 245.1 |
| C#CCC(=O)N(C)C[O] | C#CCC(=O)N(C)C[O-] | 267.1 |
| CC1=N[N]C(CN)=C1 | Cc1cc(CN)[n-]n1 | 269.1 |
| [CH2]C(=O)C(=O)CS(C)=O | [CH2-]C(=O)C(=O)CS(C)=O | 275.3 |
| CC(=O)C(=O)[CH]S(C)=O | CC(=O)C(=O)[CH-]S(C)=O | 293.8 |
| OC1=N[N]C=N1 | Oc1nc[n-]n1 | 297.2 |
| [C]#CCC(=O)N(C)CO | [C-]#CCC(=O)N(C)CO | 326.4 |